Bond dissociation enthalpy by substituent (computed, gas phase, 298.15 K, from a machine-learned potential, ±2 kJ/mol)

| substituent | molecule | product | bond dissociation enthalpy (kJ/mol) |
| --- | --- | --- | --- |
| tert-butyl | CC(C)(C)N1CCC(C=O)CC1=O | CC(C)(C)N1C[CH]C(C=O)CC1=O + [H] | 418.5 |
| methoxycarbonyl | COC(=O)N1CCC(C=O)CC1=O | COC(=O)N1C[CH]C(C=O)CC1=O + [H] | 414.4 |
| methyl | CN1CCC(C=O)CC1=O | CN1C[CH]C(C=O)CC1=O + [H] | 419.0 |
| methylsulfonyl | CS(=O)(=O)N1CCC(C=O)CC1=O | CS(=O)(=O)N1C[CH]C(C=O)CC1=O + [H] | 416.5 |
| cyclopropyl | O=CC1CCN(C2CC2)C(=O)C1 | O=CC1[CH]CN(C2CC2)C(=O)C1 + [H] | 418.0 |
| phenyl | O=CC1CCN(c2ccccc2)C(=O)C1 | O=CC1[CH]CN(c2ccccc2)C(=O)C1 + [H] | 415.8 |
| aminomethyl | NCN1CCC(C=O)CC1=O | NCN1C[CH]C(C=O)CC1=O + [H] | 418.0 |
| acetamido | CC(=O)NN1CCC(C=O)CC1=O | CC(=O)NN1C[CH]C(C=O)CC1=O + [H] | 419.3 |
| formyl | O=CC1CCN(C=O)C(=O)C1 | O=CC1[CH]CN(C=O)C(=O)C1 + [H] | 415.0 |
| ethyl | CCN1CCC(C=O)CC1=O | CCN1C[CH]C(C=O)CC1=O + [H] | 418.4 |
| acetyl | CC(=O)N1CCC(C=O)CC1=O | CC(=O)N1C[CH]C(C=O)CC1=O + [H] | 412.9 |
| amino | NN1CCC(C=O)CC1=O | NN1C[CH]C(C=O)CC1=O + [H] | 418.6 |